## Calculated bond lengths and angles of C#C[C@H]1CC[C@@H](S)[C@@H](O)C1 (gas phase, atoms numbered as in the SMILES, hydrogens last)

bond: length (Å)
C1#C2: 1.206
C2-C3: 1.462
C3-C4: 1.533
C4-C5: 1.523
C5-C6: 1.527
C6-S7: 1.824
C6-C8: 1.531
C8-O9: 1.410
C8-C10: 1.522
C10-C3: 1.534

angle: value (degrees)
C1-C2-C3: 178.6
C2-C3-C4: 111.1
C2-C3-C10: 111.0
C4-C3-C10: 110.7
C3-C4-C5: 111.0
C4-C5-C6: 112.6
C5-C6-S7: 113.6
C5-C6-C8: 110.7
S7-C6-C8: 112.4
C6-C8-O9: 112.2
C6-C8-C10: 111.8
O9-C8-C10: 111.9
C8-C10-C3: 111.2